**Computed bond lengths and angles of CO[C@@H]1CCC[C@@H]2OC[C@H](C(C)(C)C)[C@@H]21 (isolated molecules, atoms numbered as in the SMILES, hydrogens last)**

bond: length (Å)
- C1-O2: 1.407
- O2-C3: 1.418
- C3-C4: 1.527
- C4-C5: 1.523
- C5-C6: 1.522
- C6-C7: 1.516
- C7-O8: 1.425
- O8-C9: 1.431
- C9-C10: 1.536
- C10-C11: 1.541
- C11-C12: 1.532
- C11-C13: 1.529
- C11-C14: 1.529
- C10-C15: 1.540
- C15-C3: 1.529
- C15-C7: 1.532
- C1-H16: 1.087
- C1-H17: 1.093
- C1-H18: 1.096
- C3-H19: 1.100
- C4-H20: 1.094
- C4-H21: 1.091
- C5-H22: 1.090
- C5-H23: 1.090
- C6-H24: 1.094
- C6-H25: 1.091
- C7-H26: 1.099
- C9-H27: 1.092
- C9-H28: 1.089
- C10-H29: 1.097
- C12-H30: 1.091
- C12-H31: 1.091
- C12-H32: 1.091
- C13-H33: 1.087
- C13-H34: 1.088
- C13-H35: 1.092
- C14-H36: 1.091
- C14-H37: 1.091
- C14-H38: 1.092
- C15-H39: 1.093

angle: value (degrees)
- C1-O2-C3: 113.5
- O2-C3-C4: 111.0
- O2-C3-C15: 109.2
- C4-C3-C15: 110.2
- C3-C4-C5: 109.8
- C4-C5-C6: 109.8
- C5-C6-C7: 113.2
- C6-C7-O8: 110.3
- C6-C7-C15: 116.7
- O8-C7-C15: 104.6
- C7-O8-C9: 108.7
- O8-C9-C10: 106.3
- C9-C10-C11: 117.6
- C9-C10-C15: 102.1